Computed tautomeric equilibria (gas phase, 298.15 K, ±1.4 kJ/mol):

{"tautomer_a": "C=Cc1cccc(C(=N)O)c1", "tautomer_b": "C=Cc1cccc(C(N)=O)c1", "delta_h_a_to_b_kj_per_mol": -47.6, "delta_g_a_to_b_kj_per_mol": -49.0, "b_at_equilibrium": ">99"}
{"tautomer_a": "CS(=O)NC(=N)O", "tautomer_b": "CS(=O)NC(N)=O", "delta_h_a_to_b_kj_per_mol": -71.7, "delta_g_a_to_b_kj_per_mol": -74.9, "b_at_equilibrium": ">99"}
{"tautomer_a": "CS(=O)N=C(N)O", "tautomer_b": "CS(=O)NC(N)=O", "delta_h_a_to_b_kj_per_mol": -13.4, "delta_g_a_to_b_kj_per_mol": -17.0, "b_at_equilibrium": ">99"}